**Conformers of CC(=O)O[C@@H]1CN(C2CC2)CCO1, calculated (gas phase, atoms numbered as in the SMILES, hydrogens last, ±0.4 kJ/mol)**

| conformer | shape | ΔE (kJ/mol) |
| --- | --- | --- |
| 1 | C1-C2-O4-C5 -180°; C2-O4-C5-C6 -79°; C6-N7-C8-C9 -152°; O4 on C5 axial; C8 on N7 equatorial | 0.00 |
| 2 | C1-C2-O4-C5 -174°; C2-O4-C5-C6 -151°; C6-N7-C8-C9 -152°; O4 on C5 axial; C8 on N7 equatorial | 1.63 |
| 3 | C1-C2-O4-C5 -179°; C2-O4-C5-C6 -87°; C6-N7-C8-C9 152°; O4 on C5 equatorial; C8 on N7 equatorial | 5.94 |
| 4 | C1-C2-O4-C5 180°; C2-O4-C5-C6 -80°; C6-N7-C8-C9 78°; O4 on C5 axial; C8 on N7 axial | 9.15 |
| 5 | C1-C2-O4-C5 -175°; C2-O4-C5-C6 -156°; C6-N7-C8-C9 -150°; O4 on C5 equatorial; C8 on N7 axial | 14.43 |